Calculated positions (Å), relaxed molecules. Atoms in the order of the SMILES, hydrogens last

34
C13H16N2O3
C 2.460 3.413 0.691
C 1.450 2.644 1.093
C 1.247 1.229 0.630
N 1.257 0.349 1.782
C 1.391 -1.023 1.582
C 1.290 -1.680 0.418
C 1.316 -3.175 0.332
C -0.070 -3.734 0.031
O -0.997 -3.423 1.056
C -0.064 1.133 -0.131
C -0.083 1.430 -1.493
C -1.267 1.380 -2.215
C -2.431 1.033 -1.547
N -3.688 0.970 -2.302
O -4.707 0.702 -1.685
O -3.638 1.191 -3.503
C -2.447 0.740 -0.192
C -1.251 0.790 0.513
H 2.563 4.430 1.036
H 3.207 3.041 0.001
H 0.704 3.027 1.781
H 2.056 0.969 -0.066
H 1.822 0.699 2.538
H 1.558 -1.578 2.498
H 1.110 -1.138 -0.502
H 1.667 -3.599 1.274
H 2.001 -3.500 -0.455
H -0.037 -4.821 -0.029
H -0.421 -3.353 -0.935
H -0.930 -2.477 1.213
H 0.837 1.699 -1.994
H -1.301 1.600 -3.270
H -3.377 0.472 0.284
H -1.229 0.554 1.567

Bonds of each atom but hydrogen, with their lengths:
C1: C2 1.332, H19 1.079, H20 1.083
C2: C1 1.332, C3 1.503, H21 1.085
C3: C2 1.503, N4 1.450, C10 1.519, H22 1.098
N4: C3 1.450, C5 1.393, H23 1.007
C5: N4 1.393, C6 1.340, H24 1.084
C6: C5 1.340, C7 1.498, H25 1.083
C7: C6 1.498, C8 1.524, H26 1.091, H27 1.093
C8: C7 1.524, O9 1.417, H28 1.089, H29 1.096
O9: C8 1.417, H30 0.961
C10: C3 1.519, C11 1.394, C18 1.393
C11: C10 1.394, C12 1.388, H31 1.082
C12: C11 1.388, C13 1.386, H32 1.078
C13: C12 1.386, N14 1.468, C17 1.386
N14: C13 1.468, O15 1.221, O16 1.222
O15: N14 1.221
O16: N14 1.222
C17: C13 1.386, C18 1.389, H33 1.079
C18: C10 1.393, C17 1.389, H34 1.080

Double bonds: C1=C2, C5=C6, N14=O15
Aromatic bonds: C10:C11, C10:C18, C11:C12, C12:C13, C13:C17, C17:C18

SMILES: C=C[C@@H](N/C=C/CCO)c1ccc([N+](=O)[O-])cc1

12
C3H5FOS2
O 2.453 -0.541 -1.149
C 2.180 0.038 -0.130
C 1.030 1.002 -0.005
S -0.008 0.582 1.422
S -0.748 -1.240 0.897
C -2.181 -0.776 -0.072
F -1.833 -0.282 -1.310
H 2.762 -0.117 0.796
H 1.420 1.996 0.230
H 0.446 1.034 -0.921
H -2.749 -0.010 0.451
H -2.770 -1.682 -0.210

Bonds of each atom but hydrogen, with their lengths:
O1: C2 1.203
C2: O1 1.203, C3 1.506, H8 1.105
C3: C2 1.506, S4 1.814, H9 1.093, H10 1.087
S4: C3 1.814, S5 2.035
S5: S4 2.035, C6 1.791
C6: S5 1.791, F7 1.378, H11 1.088, H12 1.089
F7: C6 1.378

Double bond: O1=C2

SMILES: O=CCSSCF